Heats of reaction (calculated, isolated molecules, 298.15 K, ±2 to 5 kJ/mol):

reaction: type | ΔH (kJ/mol)
- CC(=O)C(C)(C)CN(C)C + hydrogen cyanide, C#N → CN(C)CC(C)(C)C(C)(O)C#N: addition of hydrogen cyanide to the carbonyl group | -66
- CC(=O)C(C)(C)CN(C)C + hydroxylamine, NO → CC(=NO)C(C)(C)CN(C)C + water, O: oxime formation | -43
- CC(=O)C(C)(C)CN(C)C + chlorine, ClCl → CN(C)CC(C)(C)C(=O)CCl + hydrogen chloride, Cl: chlorination of a saturated carbon | -106
- CC(=O)C(C)(C)CN(C)C + methane, C → CC(=O)C(C)(C)C + trimethylamine, CN(C)C: exchange of groups with methane | 10
- CSC(c1ccns1)c1cc([N+](=O)[O-])ccc1C + nitric acid, O[N+](=O)[O-] → CSC(c1cc([N+](=O)[O-])ccc1C)c1sncc1[N+](=O)[O-] + water, O: nitration of the aromatic ring with nitric acid | -116
- CSC(c1ccns1)c1cc([N+](=O)[O-])ccc1C + chlorine, ClCl → CSC(c1ccns1)c1cc([N+](=O)[O-])ccc1CCl + hydrogen chloride, Cl: chlorination of a saturated carbon | -113
- CSC(c1ccns1)c1cc([N+](=O)[O-])ccc1C + nitric acid, O[N+](=O)[O-] → CSC(c1ccns1)c1cc([N+](=O)[O-])c([N+](=O)[O-])cc1C + water, O: nitration of the aromatic ring with nitric acid | -80
- CSC(c1ccns1)c1cc([N+](=O)[O-])ccc1C + 3 hydrogen, [H][H] → CSC(c1ccns1)c1cc(N)ccc1C + 2 water, O: reduction of the nitro group with hydrogen | -457
- CC#CC=NC(=O)Cc1ccc(OC)cc1 + chlorine, ClCl → CC#CC=NC(=O)Cc1ccc(OC)cc1Cl + hydrogen chloride, Cl: chlorination of the aromatic ring | -122
- CC#CC=NC(=O)Cc1ccc(OC)cc1 + nitric acid, O[N+](=O)[O-] → CC#CC=NC(=O)Cc1ccc(OC)c([N+](=O)[O-])c1 + water, O: nitration of the aromatic ring with nitric acid | -108
- CC#CC=NC(=O)Cc1ccc(OC)cc1 + methane, C → propyne, C#CC + CC=NC(=O)Cc1ccc(OC)cc1: exchange of groups with methane | 20
- CC#CC=NC(=O)Cc1ccc(OC)cc1 + chlorine, ClCl → CC#CC=NC(=O)Cc1ccc(OC)c(Cl)c1 + hydrogen chloride, Cl: chlorination of the aromatic ring | -109
- O=C(CF)CCC(=O)c1cccs1 + hydrogen, [H][H] → O=C(CF)CCC(O)c1cccs1: hydrogenation of the C=O bond | -44
- O=C(CF)CCC(=O)c1cccs1 + water, O → O=C(CCC(O)(O)CF)c1cccs1: hydration of the carbonyl group | -35
- O=C(CF)CCC(=O)c1cccs1 + hydroxylamine, NO → O=C(CCC(CF)=NO)c1cccs1 + water, O: oxime formation | -42
- O=C(CF)CCC(=O)c1cccs1 + hydroxylamine, NO → O=C(CF)CCC(=NO)c1cccs1 + water, O: oxime formation | -36
- CC1CCCCC1Cc1ccccc1 + chlorine, ClCl → CC1CCCCC1(Cl)Cc1ccccc1 + hydrogen chloride, Cl: chlorination of a saturated carbon | -139
- CC1CCCCC1Cc1ccccc1 + methane, C → CC1CCCCC1C + toluene, Cc1ccccc1: exchange of groups with methane | 13
- CC1CCCCC1Cc1ccccc1 + nitric acid, O[N+](=O)[O-] → CC1CCCCC1Cc1cccc([N+](=O)[O-])c1 + water, O: nitration of the aromatic ring with nitric acid | -130
- CC1CCCCC1Cc1ccccc1 + chlorine, ClCl → CC1CCCCC1Cc1ccccc1Cl + hydrogen chloride, Cl: chlorination of the aromatic ring | -127
- CN(C)c1cccc(F)n1 + chlorine, ClCl → CN(C)c1cc(Cl)cc(F)n1 + hydrogen chloride, Cl: chlorination of the aromatic ring | -123
- CN(C)c1cccc(F)n1 + chlorine, ClCl → CN(CCl)c1cccc(F)n1 + hydrogen chloride, Cl: chlorination of a saturated carbon | -136
- CN(C)c1cccc(F)n1 + nitric acid, O[N+](=O)[O-] → CN(C)c1nc(F)ccc1[N+](=O)[O-] + water, O: nitration of the aromatic ring with nitric acid | -101
- CN(C)c1cccc(F)n1 + nitric acid, O[N+](=O)[O-] → CN(C)c1cc([N+](=O)[O-])cc(F)n1 + water, O: nitration of the aromatic ring with nitric acid | -119
- CC(O)CCC#N + methane, C → CCCC#N + ethanol, CCO: exchange of groups with methane | 31
- CC(O)CCC#N + chlorine, ClCl → CC(O)(Cl)CCC#N + hydrogen chloride, Cl: chlorination of a saturated carbon | -144
- CC(O)CCC#N → CC(=O)CCC#N + hydrogen, [H][H]: loss of hydrogen from the alcohol | 61
- CC(O)CCC#N + chlorine, ClCl → N#CCCC(O)CCl + hydrogen chloride, Cl: chlorination of a saturated carbon | -120
- C=CN1CCC(Br)CC1=O + hydrogen bromide, Br → CC(Br)N1CCC(Br)CC1=O: addition of hydrogen bromide to the C=C bond | -71
- C=CN1CCC(Br)CC1=O + water, O → O=C1CC(Br)CCN1CCO: addition of water to the C=C bond | -28
- C=CN1CCC(Br)CC1=O + ammonia, N → C=CN1CCC(N)CC1=O + hydrogen bromide, Br: exchange of bromine for amino | 16
- C=CN1CCC(Br)CC1=O + bromine, BrBr → O=C1CC(Br)CCN1C(Br)CBr: addition of bromine to the C=C bond | -112
- OCC(O)CCc1ccccc1 + chlorine, ClCl → OCC(O)C(Cl)Cc1ccccc1 + hydrogen chloride, Cl: chlorination of a saturated carbon | -131
- OCC(O)CCc1ccccc1 → OCC=CCc1ccccc1 + water, O: loss of water | 54
- OCC(O)CCc1ccccc1 + chlorine, ClCl → OC(Cl)C(O)CCc1ccccc1 + hydrogen chloride, Cl: chlorination of a saturated carbon | -148
- OCC(O)CCc1ccccc1 + methane, C → CC(O)CO + ethylbenzene, CCc1ccccc1: exchange of groups with methane | 14
- CC1CCN(N)CC1 + chlorine, ClCl → NN1CCC(CCl)CC1 + hydrogen chloride, Cl: chlorination of a saturated carbon | -121
- CC1CCN(N)CC1 + chlorine, ClCl → CC1CCN(N)CC1Cl + hydrogen chloride, Cl: chlorination of a saturated carbon | -131
- NCc1ccc2ccc(C3CC3)cc2n1 + chlorine, ClCl → NCc1ccc2cc(Cl)c(C3CC3)cc2n1 + hydrogen chloride, Cl: chlorination of the aromatic ring | -120
- NCc1ccc2ccc(C3CC3)cc2n1 + chlorine, ClCl → NCc1ccc2ccc(C3(Cl)CC3)cc2n1 + hydrogen chloride, Cl: chlorination of a saturated carbon | -118
- NCc1ccc2ccc(C3CC3)cc2n1 + nitric acid, O[N+](=O)[O-] → NCc1ccc2ccc(C3CC3)c([N+](=O)[O-])c2n1 + water, O: nitration of the aromatic ring with nitric acid | -106
- NCc1ccc2ccc(C3CC3)cc2n1 + hydrogen, [H][H] → CC(C)c1ccc2ccc(CN)nc2c1: opening of the three-membered ring with hydrogen | -153
- NCCOCC(N)=O + water, O → ammonia, N + NCCOCC(=O)O: hydrolysis of the C(=O)-N bond | 11
- NCCOCC(N)=O + methane, C → acetamide, CC(N)=O + COCCN: exchange of groups with methane | 26
- NCCOCC(N)=O + chlorine, ClCl → NC(=O)COCC(N)Cl + hydrogen chloride, Cl: chlorination of a saturated carbon | -146
- NCCOCC(N)=O + methane, C → CCOCC(N)=O + methylamine, CN: exchange of groups with methane | 23